Calculated geometry (isolated molecules, Å, at the energy minimum):

NNCc1ccsc1, C5H8N2S:

Rotational constants (GHz): 4.127, 1.005, 0.956

16
C5H8N2S
H -2.02 0.41 -0.66
S 1.66 -2.28 -0.91
N -0.15 1.44 1.88
N -0.92 1.52 0.68
C 0.24 -1.78 -0.10
C -1.30 0.22 0.14
H 2.65 -0.57 -2.34
C -0.11 -0.50 -0.41
H -1.79 -0.41 0.89
C 0.82 0.10 -1.32
C 1.82 -0.76 -1.67
H -0.28 -2.46 0.56
H 0.81 1.28 1.60
H -1.75 2.05 0.91
H -0.43 0.63 2.42
H 0.74 1.11 -1.67

CP(C)c1cccc(C(=O)Nc2oc(OC(F)(F)F)nc2C#N)c1, C14H11F3N3O3P:

Rotational constants (GHz): 0.478, 0.076, 0.075

35
C14H11F3N3O3P
C -3.39 -2.69 -5.44
F -4.08 -2.01 -6.34
F -2.38 -3.29 -6.03
N 0.13 -5.00 -0.71
H -1.44 3.21 4.13
H -0.44 -1.41 0.12
C -0.83 2.90 3.28
C -0.98 -1.83 -1.81
H -1.51 2.53 2.50
C 0.64 0.68 1.21
F -4.18 -3.59 -4.89
C 1.26 1.35 2.27
H 1.80 3.43 4.35
C 2.59 0.98 -0.18
O 0.98 -0.03 -2.31
N -0.38 -1.07 -0.83
C -2.20 -2.19 -3.51
C 3.23 1.61 0.87
C -1.04 -3.16 -2.07
C 2.57 1.80 2.08
H 0.91 2.82 5.75
C 1.44 2.53 4.85
H -0.38 0.34 1.34
C -0.40 -4.19 -1.34
C 1.29 0.50 -0.01
H -0.28 3.75 2.89
O -1.74 -1.19 -2.75
O -2.96 -1.75 -4.52
H 3.07 0.83 -1.14
H 2.29 1.92 5.16
H 3.09 2.30 2.89
P 0.30 1.55 3.81
H 4.24 1.97 0.75
C 0.65 -0.20 -1.16
N -1.86 -3.38 -3.19

CS(=O)(=O)Cc1nccnc1/N=N/c1cncnn1, C9H9N7O2S:

Rotational constants (GHz): 0.536, 0.247, 0.179

28
C9H9N7O2S
O 1.77 0.39 0.42
C -1.28 -3.30 1.24
C 2.25 -0.99 2.56
H 1.93 -1.89 2.05
H -0.46 -0.03 3.08
O 1.78 1.57 2.60
H -2.02 -4.07 -0.64
H 1.98 -1.03 3.62
N -0.69 0.14 -1.97
H -0.73 1.02 1.66
C -0.27 0.10 2.01
S 1.48 0.41 1.82
C 0.24 2.42 -1.90
N -0.95 1.55 -3.79
N -1.53 -2.08 -0.79
C -1.64 -3.22 -0.11
H -1.37 -4.24 1.77
H 0.68 2.25 -0.93
C -1.07 -1.04 -0.11
N -0.85 -2.25 1.92
C -0.75 -1.10 1.25
H 3.32 -0.84 2.44
C -0.48 1.42 -2.56
N -0.92 0.23 -0.75
C -0.11 3.67 -3.73
N 0.44 3.58 -2.51
N -0.77 2.73 -4.39
H 0.01 4.61 -4.25

C=C/C=C(\OC(F)(F)F)C(=O)C#N, C7H4F3NO2:

Rotational constants (GHz): 0.922, 0.695, 0.433

17
C7H4F3NO2
C -0.96 -2.42 -1.24
H 1.88 2.99 -1.81
H 1.25 1.76 0.22
C 1.38 2.04 -1.87
O -1.01 -2.61 1.09
C -0.68 0.15 2.36
C -0.69 -1.94 0.13
F -0.43 1.39 2.77
H 0.15 -0.32 -1.82
C -0.02 -0.63 0.23
C 1.03 1.37 -0.76
F -0.69 -0.63 3.42
N -1.18 -2.79 -2.31
C 0.36 0.09 -0.84
H 1.17 1.64 -2.85
O 0.31 -0.23 1.50
F -1.88 0.13 1.79